Conformers (calculated, isolated molecules, atoms numbered as in the SMILES, hydrogens last, ±0.1 kcal/mol)

C#C[C@@H]1OCC[C@@H]1S(N)(=O)=O

| conformer | shape | relative energy (kcal/mol) |
| --- | --- | --- |
| 1 | C6-C7-S8-N9 -50°; C7-S8-N9-H19 -97° | 0.00 |
| 2 | C6-C7-S8-N9 -162°; C7-S8-N9-H19 105° | 0.30 |
| 3 | C6-C7-S8-N9 75°; C7-S8-N9-H19 110° | 0.97 |
| 4 | C6-C7-S8-N9 -73°; C7-S8-N9-H19 -92° | 1.91 |

C#C[C@@H]1OCC[C@H]1S(N)(=O)=O

| conformer | shape | relative energy (kcal/mol) |
| --- | --- | --- |
| 1 | C6-C7-S8-N9 173°; C7-S8-N9-H19 110° | 0.00 |
| 2 | C6-C7-S8-N9 61°; C7-S8-N9-H19 117° | 0.29 |
| 3 | C6-C7-S8-N9 -64°; C7-S8-N9-H19 -113° | 0.55 |
| 4 | C6-C7-S8-N9 -70°; C7-S8-N9-H19 -112° | 0.60 |

C#C[C@@H]1OCCS1

| conformer | shape | relative energy (kcal/mol) |
| --- | --- | --- |
| 1 | differs in other angles | 0.00 |
| 2 | differs in other angles | 0.73 |

C#C[C@@H]1S[C@@H](C)Cc2sc([Si](C)(C)CS(N)(=O)=O)nc21

| conformer | shape | relative energy (kcal/mol) |
| --- | --- | --- |
| 1 | S9-C10-Si11-C12 24°; C10-Si11-C14-S15 -28°; Si11-C14-S15-N16 -51°; C14-S15-N16-H37 91°; hydrogen bond N16-H···N19 2.13 Å | 0.00 |
| 2 | S9-C10-Si11-C12 61°; C10-Si11-C14-S15 -55°; Si11-C14-S15-N16 86°; C14-S15-N16-H37 77°; hydrogen bond N16-H···N19 1.96 Å | 0.60 |
| 3 | S9-C10-Si11-C12 -25°; C10-Si11-C14-S15 41°; Si11-C14-S15-N16 -91°; C14-S15-N16-H37 -160°; hydrogen bond N16-H···N19 2.09 Å | 0.89 |
| 4 | S9-C10-Si11-C12 21°; C10-Si11-C14-S15 47°; Si11-C14-S15-N16 -75°; C14-S15-N16-H37 -128° | 1.84 |
| 5 | S9-C10-Si11-C12 4°; C10-Si11-C14-S15 85°; Si11-C14-S15-N16 -168°; C14-S15-N16-H37 -123° | 2.03 |

C#C[C@@H]1S[C@@](N)(S(N)(=O)=O)C[C@@]1(OC(F)(F)Oc1nnon1)SC

| conformer | shape | relative energy (kcal/mol) |
| --- | --- | --- |
| 1 | S4-C5-N6-H27 -54°; S4-C5-S7-N8 -55°; C5-S7-N8-H29 73°; C11-C12-O13-C14 78°; C12-O13-C14-F15 -38° | 0.00 |
| 2 | S4-C5-N6-H27 55°; S4-C5-S7-N8 58°; C5-S7-N8-H29 134°; C11-C12-O13-C14 71°; C12-O13-C14-F15 -44° | 0.18 |
| 3 | S4-C5-N6-H27 -178°; S4-C5-S7-N8 -56°; C5-S7-N8-H29 -57°; C11-C12-O13-C14 -165°; C12-O13-C14-F15 -42° | 1.69 |
| 4 | S4-C5-N6-H27 -174°; S4-C5-S7-N8 -53°; C5-S7-N8-H29 128°; C11-C12-O13-C14 83°; C12-O13-C14-F15 79° | 2.30 |
| 5 | S4-C5-N6-H27 55°; S4-C5-S7-N8 58°; C5-S7-N8-H29 -98°; C11-C12-O13-C14 76°; C12-O13-C14-F15 80° | 2.73 |

C#C[C@@H]1S[C@@](N)(S(N)(=O)=O)C[C@]1(OC(F)(F)Oc1nnon1)SC

| conformer | shape | relative energy (kcal/mol) |
| --- | --- | --- |
| 1 | S4-C5-N6-H27 -178°; S4-C5-S7-N8 -54°; C5-S7-N8-H29 -57°; C11-C12-O13-C14 154°; C12-O13-C14-F15 176° | 0.00 |
| 2 | S4-C5-N6-H27 42°; S4-C5-S7-N8 -55°; C5-S7-N8-H29 -128°; C11-C12-O13-C14 158°; C12-O13-C14-F15 -64° | 0.32 |
| 3 | S4-C5-N6-H27 52°; S4-C5-S7-N8 177°; C5-S7-N8-H29 -144°; C11-C12-O13-C14 -74°; C12-O13-C14-F15 38° | 3.45 |
| 4 | S4-C5-N6-H27 -66°; S4-C5-S7-N8 173°; C5-S7-N8-H29 -141°; C11-C12-O13-C14 168°; C12-O13-C14-F15 41° | 3.60 |
| 5 | S4-C5-N6-H27 175°; S4-C5-S7-N8 55°; C5-S7-N8-H29 -107°; C11-C12-O13-C14 94°; C12-O13-C14-F15 60° | 4.79 |